Geometry (computed, gas phase, Å, at the energy minimum):

18
C5H10O3
O -0.039 -0.481 2.408
C 0.927 -0.010 0.271
H 0.781 -1.887 -1.790
H 1.476 1.809 0.097
H 0.185 -0.777 -3.054
H -2.327 0.361 1.421
O 1.468 1.165 0.819
O 0.888 1.254 -1.720
C -1.473 0.625 0.802
H 0.431 0.327 2.639
H 1.639 -0.832 0.406
H -1.793 0.641 -0.241
H -0.673 -1.373 0.728
H -1.142 1.627 1.072
H -0.846 -1.237 -1.684
C -0.355 -0.375 1.034
C 0.680 0.171 -1.214
C 0.174 -1.006 -1.994
SMILES: CC(=O)[C@@H](O)[C@H](C)O